**Reaction energies (computed, gas phase, 298.15 K, ±0.6 kcal/mol)**

reaction	type	heat of reaction (kcal/mol)	ΔG (kcal/mol)
CN(C)CNC(=O)NCC=O + [H][H] → CN(C)CNC(=O)NCCO	hydrogenation of the C=O bond	-19.3	-10.0
CN(C)CNC(=O)NCF + O → CN(C)CN + O=C(O)NCF	hydrolysis of the C(=O)-N bond	5.9	4.1
CN(C)CNC(=O)NCN(C)C + ClCl → CN(C)CNC(=O)NC(Cl)N(C)C + Cl	chlorination of a saturated carbon	-31.7	-31.8
CN(C)CNC(=O)NCO → CN(C)CNC(=O)NC=O + [H][H]	loss of hydrogen from the alcohol	7.2	-1.4
CN(C)CNC(=O)NCS + ClCl → CN(CCl)CNC(=O)NCS + Cl	chlorination of a saturated carbon	-26.9	-26.6
CN(C)CNC(=O)NC[N+](=O)[O-] + O → CN(C)CN + O=C(O)NC[N+](=O)[O-]	hydrolysis of the C(=O)-N bond	7.9	5.7
CNC(=O)NCC(=O)OC + O → CNC(=O)NCC(=O)O + CO	hydrolysis of the C(=O)-O bond	5.1	3.9
CNC(=O)NCC(C)(C)C + O → CC(C)(C)CN + CNC(=O)O	hydrolysis of the C(=O)-N bond	3.9	2.0